# Proton affinities (calculated, isolated molecules, 298.15 K, ±0.02 eV)

## C#CC(C=C)S(C)=O

{"ion_formed": "C#CC(C=C)S(C)=[OH+]", "atom": "O", "proton_affinity_ev": 9.184}

## CSC(C)CCC(=O)O

{"ion_formed": "C[SH+]C(C)CCC(=O)O", "atom": "S", "proton_affinity_ev": 9.136}
{"ion_formed": "CSC(C)CCC(O)=[OH+]", "atom": "O", "proton_affinity_ev": 9.097}

## FC(F)(F)c1ccc(C2CN2)cc1

{"ion_formed": "FC(F)(F)c1ccc(C2C[NH2+]2)cc1", "atom": "N", "proton_affinity_ev": 9.340}

## C=CCCCS(C)(=O)=O

{"ion_formed": "C=CCCCS(C)(=O)=[OH+]", "atom": "O", "proton_affinity_ev": 8.792}

## CC(C)(C)C(CN)CCc1ccccc1

{"ion_formed": "CC(C)(C)C(C[NH3+])CCc1ccccc1", "atom": "N", "proton_affinity_ev": 10.135}

## CS(=O)(=O)c1cccc(S(=O)(=O)NCS)c1

{"ion_formed": "CS(=O)(=[OH+])c1cccc(S(=O)(=O)NCS)c1", "atom": "O", "proton_affinity_ev": 8.443}
{"ion_formed": "CS(=O)(=O)c1cccc(S(=O)(=[OH+])NCS)c1", "atom": "O", "proton_affinity_ev": 8.370}
{"ion_formed": "CS(=O)(=O)c1cccc(S(=O)(=O)NC[SH2+])c1", "atom": "S", "proton_affinity_ev": 8.276}

## CN(C)CC(=O)c1cccc(C(N)=O)c1

{"ion_formed": "C[NH+](C)CC(=O)c1cccc(C(N)=O)c1", "atom": "N", "proton_affinity_ev": 10.140}
{"ion_formed": "CN(C)CC(=O)c1cccc(C(N)=[OH+])c1", "atom": "O", "proton_affinity_ev": 9.260}

## Cc1ccc(C=C=CCN)cc1

{"ion_formed": "Cc1ccc(C=C=CC[NH3+])cc1", "atom": "N", "proton_affinity_ev": 9.642}

## COC(CC=O)=NC[N+](=O)[O-]

{"ion_formed": "COC(CC=O)=[NH+]C[N+](=O)[O-]", "atom": "N", "proton_affinity_ev": 9.448}

## O=C(OCO)C(O)O

{"ion_formed": "OCOC(=[OH+])C(O)O", "atom": "O", "proton_affinity_ev": 8.472}
{"ion_formed": "O=C(OCO)C(O)[OH2+]", "atom": "O", "proton_affinity_ev": 8.085}
{"ion_formed": "O=C([OH+]CO)C(O)O", "atom": "O", "proton_affinity_ev": 7.715}

## CC(=O)OCC=CCC(N)=O

{"ion_formed": "CC(=O)OCC=CCC(N)=[OH+]", "atom": "O", "proton_affinity_ev": 9.678}

## OCC1CN1Cl

{"ion_formed": "OCC1C[NH+]1Cl", "atom": "N", "proton_affinity_ev": 9.077}